Effects of one substituent (computed, gas phase, 298.15 K, ±0.4 kcal/mol):

Bond dissociation enthalpy

| substituent | molecule | product | bond dissociation enthalpy (kcal/mol) |
| --- | --- | --- | --- |
| cyclopropyl | O=C(Cc1cccs1)CC1CC1 | O=C([CH]C1CC1)Cc1cccs1 + [H] | 87.8 |
| trimethylsilyl | C[Si](C)(C)CC(=O)Cc1cccs1 | C[Si](C)(C)[CH]C(=O)Cc1cccs1 + [H] | 94.8 |
| trifluoromethoxy | O=C(COC(F)(F)F)Cc1cccs1 | O=C([CH]OC(F)(F)F)Cc1cccs1 + [H] | 90.6 |
| chloro | O=C(CCl)Cc1cccs1 | O=C([CH]Cl)Cc1cccs1 + [H] | 90.3 |
| H | 2-(2-oxopropyl)thiophene (CC(=O)Cc1cccs1) | [CH2]C(=O)Cc1cccs1 + [H] | 96.1 |

| substituent | molecule | product | bond dissociation enthalpy (kcal/mol) |
| --- | --- | --- | --- |
| ethyl | CCCC(=N)CCl | CC[CH]C(=N)CCl + [H] | 89.6 |
| cyclopropyl | N=C(CCl)CC1CC1 | N=C([CH]C1CC1)CCl + [H] | 88.3 |
| allyl | C=CCCC(=N)CCl | C=CC[CH]C(=N)CCl + [H] | 90.8 |
| carbamoyl | N=C(CCl)CC(N)=O | N=C([CH]C(N)=O)CCl + [H] | 90.1 |
| H | CC(=N)CCl | [CH2]C(=N)CCl + [H] | 93.8 |

Proton affinity

| substituent | molecule | product | proton affinity (kcal/mol) |
| --- | --- | --- | --- |
| difluoromethyl | CC(=C=O)C(F)F | CC(=C=[OH+])C(F)F | 156.9 |
| dimethylphosphino | CC(=C=O)P(C)C | CC(=C=[OH+])P(C)C | 177.8 |
| methoxymethyl | COCC(C)=C=O | COCC(C)=C=[OH+] | 172.7 |
| acetyl | CC(=O)C(C)=C=O | CC(=O)C(C)=C=[OH+] | 158.2 |
| carbamoyl | CC(=C=O)C(N)=O | CC(=C=[OH+])C(N)=O | 160.0 |